Calculated electron affinities of radicals (isolated molecules, 298.15 K, ±2 kJ/mol)

radical	anion	electron affinity (kJ/mol)
[NH]c1ccccc1F	[NH-]c1ccccc1F	173
CO[CH]C(=O)CP(C)(C)=O	CO[CH-]C(=O)CP(C)(C)=O	192
[CH2]C(=O)OC(C=C)P(C)C	C=CC(OC([CH2-])=O)P(C)C	203
CCCC=CC(=O)[CH]CO	CCCC=CC(=O)[CH-]CO	219
CCCC=CC(=O)CC[O]	CCCC=CC(=O)CC[O-]	223
[CH2]C(=O)OC(C=C)NC(=O)c1ccccc1	C=CC(NC(=O)c1ccccc1)OC([CH2-])=O	225
[CH2]C(=O)c1csc(C(=O)O)n1	[CH2-]C(=O)c1csc(C(=O)O)n1	248
COc1ccc(C(O)C([O])CCCO)cc1	COc1ccc(C(O)C([O-])CCCO)cc1	286
COCC(=O)[CH]P(C)(C)=O	COCC(=O)[CH-]P(C)(C)=O	286
COC[N]C(=O)c1cccc(C(C)C)c1	COC[N-]C(=O)c1cccc(C(C)C)c1	296
COc1ccc(C([O])C(O)CCCO)cc1	COc1ccc(C([O-])C(O)CCCO)cc1	300
[NH]C(=O)c1cn[nH]c1C#Cc1cccc(F)c1	[NH-]C(=O)c1cn[nH]c1C#Cc1cccc(F)c1	312
C=CC([N]C(=O)c1ccccc1)OC(C)=O	C=CC([N-]C(=O)c1ccccc1)OC(C)=O	333
NC(=O)C1=C(C#Cc2cccc(F)c2)[N]N=C1	NC(=O)c1cn[n-]c1C#Cc1cccc(F)c1	360
CC(=O)c1csc(C([O])=O)n1	CC(=O)c1csc(C(=O)[O-])n1	409